Geometry and vibrations, computed (isolated molecules, Å, at the energy minimum)

CCO[C@]12O[C@H](O)NC[C@@H]1[C@@H](C(F)F)[C@@H]1CCC[C@H]12, C13H21F2NO3:

40
C13H21F2NO3
C -2.768 -1.691 2.062
C -1.737 -0.609 1.851
O -1.358 -0.638 0.472
C -0.467 0.409 0.089
O -1.102 1.652 0.221
C -2.248 1.786 -0.616
O -3.373 1.155 -0.059
N -1.977 1.396 -1.982
C -1.350 0.082 -2.199
C -0.089 0.178 -1.377
C 1.085 -0.812 -1.310
C 1.795 -1.030 -2.615
F 2.136 0.156 -3.189
F 0.975 -1.670 -3.497
C 1.899 -0.045 -0.259
C 3.092 -0.485 0.570
C 3.045 0.545 1.745
C 1.616 1.180 1.749
C 0.868 0.233 0.832
H -2.370 -2.661 1.772
H -3.665 -1.496 1.474
H -3.057 -1.731 3.111
H -2.140 0.375 2.094
H -0.863 -0.787 2.482
H -2.482 2.846 -0.602
H -3.169 0.213 -0.041
H -2.842 1.481 -2.496
H -1.133 -0.012 -3.260
H -1.967 -0.769 -1.895
H 0.360 1.125 -1.686
H 0.775 -1.789 -0.932
H 2.705 -1.623 -2.521
H 2.166 0.913 -0.720
H 2.950 -1.501 0.943
H 4.041 -0.451 0.037
H 3.254 0.053 2.693
H 3.805 1.313 1.611
H 1.630 2.185 1.330
H 1.197 1.242 2.752
H 0.764 -0.717 1.365

Frequencies (harmonic, cm-1): 48, 61, 65, 92, 103, 114, 121, 150, 155, 176, 212, 240, 248, 279, 305, 345, 353, 382, 385, 425, 467, 492, 516, 539, 545, 580, 590, 602, 659, 664, 721, 746, 775, 811, 823, 831, 884, 890, 908, 921, 951, 967, 977, 991, 999, 1021, 1038, 1053, 1082, 1087, 1096, 1099, 1126, 1141, 1148, 1152, 1183, 1189, 1191, 1193, 1206, 1213, 1232, 1250, 1260, 1270, 1280, 1298, 1309, 1315, 1318, 1328, 1336, 1354, 1369, 1374, 1398, 1407, 1409, 1417, 1426, 1435, 1436, 1452, 1467, 1493, 1494, 1498, 1506, 1508, 1522, 1526, 1537, 3007, 3022, 3024, 3033, 3045, 3047, 3050, 3063, 3066, 3072, 3090, 3090, 3099, 3110, 3113, 3123, 3125, 3132, 3137, 3556, 3776
Zero-point energy: 216.3 kcal/mol
Entropy at 298.15 K (vibrations below 60 cm^-1 counted as 60): 557.8 J/(mol K)
Rotational constants (GHz): 0.465, 0.339, 0.254

CCO[C@]12OCC[C@H]1[C@H]1[C@H](NCC[C@H]1O)[C@@H]2C(=O)NC1CCC1, C17H28N2O4:

51
C17H28N2O4
C 1.382 -3.197 -0.508
C 0.194 -2.485 0.092
O 0.406 -1.088 -0.070
C -0.344 -0.267 0.756
O 0.152 -0.425 2.089
C -0.938 -0.268 2.988
C -2.118 -0.919 2.279
C -1.880 -0.520 0.823
C -2.524 0.809 0.398
C -1.473 1.466 -0.510
N -1.458 0.773 -1.785
C -2.733 0.875 -2.474
C -3.781 0.113 -1.678
C -3.885 0.695 -0.283
O -4.791 -0.119 0.457
C -0.196 1.190 0.271
C 1.108 1.493 -0.440
O 1.154 1.988 -1.557
N 2.215 1.224 0.297
C 3.522 1.255 -0.301
C 4.728 1.107 0.639
C 5.432 0.315 -0.488
C 4.038 0.032 -1.093
H 1.234 -4.276 -0.468
H 1.515 -2.902 -1.547
H 2.289 -2.951 0.041
H 0.094 -2.724 1.152
H -0.726 -2.776 -0.422
H -0.663 -0.738 3.929
H -1.127 0.796 3.172
H -3.080 -0.581 2.659
H -2.065 -2.001 2.396
H -2.162 -1.308 0.131
H -2.638 1.441 1.288
H -1.653 2.545 -0.618
H -0.694 1.138 -2.338
H -2.627 0.444 -3.468
H -3.060 1.920 -2.600
H -4.759 0.168 -2.157
H -3.496 -0.938 -1.616
H -4.295 1.709 -0.375
H -5.013 0.337 1.271
H -0.222 1.813 1.171
H 2.081 0.628 1.100
H 3.597 2.154 -0.909
H 5.195 2.011 1.022
H 4.480 0.448 1.472
H 6.016 0.975 -1.127
H 6.043 -0.535 -0.200
H 3.608 -0.884 -0.688
H 3.921 0.043 -2.173

Frequencies (harmonic, cm-1): 15, 40, 40, 52, 54, 77, 86, 108, 116, 142, 154, 172, 180, 216, 223, 243, 259, 262, 280, 303, 326, 351, 375, 377, 388, 390, 438, 447, 462, 533, 558, 581, 596, 623, 631, 658, 685, 719, 737, 783, 788, 812, 822, 827, 829, 868, 890, 917, 919, 922, 931, 948, 952, 957, 971, 988, 995, 999, 1030, 1044, 1057, 1067, 1072, 1088, 1092, 1101, 1117, 1118, 1137, 1143, 1159, 1166, 1179, 1182, 1195, 1197, 1201, 1215, 1225, 1231, 1239, 1248, 1252, 1258, 1260, 1273, 1275, 1286, 1297, 1301, 1308, 1314, 1319, 1322, 1337, 1352, 1366, 1375, 1388, 1391, 1399, 1402, 1407, 1418, 1432, 1449, 1482, 1488, 1491, 1493, 1494, 1495, 1508, 1511, 1518, 1525, 1528, 1566, 1734, 2923, 2957, 2979, 2993, 2998, 3020, 3035, 3046, 3051, 3053, 3064, 3067, 3070, 3074, 3092, 3103, 3103, 3116, 3122, 3122, 3126, 3129, 3132, 3135, 3142, 3537, 3579, 3836
Zero-point energy: 281.8 kcal/mol
Entropy at 298.15 K (vibrations below 60 cm^-1 counted as 60): 644.6 J/(mol K)
Rotational constants (GHz): 0.456, 0.177, 0.160